Computed enthalpies of homolysis of Oc1cscc1Br (isolated molecules, 298.15 K, ±0.4 kcal/mol):

| bond | radicals formed | enthalpy of homolysis (kcal/mol) |
| --- | --- | --- |
| O-H | [O]c1cscc1Br + [H] (hydrogen atom) | 84.8 |
| C-Br | Oc1[c]csc1 + [Br] (bromine atom) | 85.5 |
| C-O | [OH] (hydroxyl radical) + Brc1[c]csc1 | 114.0 |
| C-H | Oc1cs[c]c1Br + [H] (hydrogen atom) | 119.2 |
| C-H | Oc1[c]scc1Br + [H] (hydrogen atom) | 119.7 |